A relaxed molecule, calculated positions (Å). Atoms in no particular order

atom x y z
H1 3.025 1.776 -0.311
H2 1.684 -0.280 3.367
C3 2.094 1.212 -0.313
N4 -4.148 0.594 -1.322
H5 1.977 0.726 -1.276
H6 -0.946 -1.167 1.409
N7 1.699 -0.977 0.835
H8 1.699 -1.382 -1.252
O9 2.698 0.767 1.896
H10 3.240 -0.972 2.893
C11 2.702 -0.043 3.068
H12 3.196 0.553 3.828
C13 -2.485 -0.323 0.188
H14 -2.213 0.313 -3.126
C15 -0.299 -0.978 -0.626
H16 0.021 -0.625 -2.717
C17 -2.860 0.109 -1.088
C18 -0.680 -0.552 -1.895
C19 -1.942 -0.016 -2.130
H20 1.016 -2.611 -0.209
C21 1.078 -1.534 -0.364
H22 -4.591 1.001 -0.516
H23 -4.226 1.195 -2.125
H24 -3.189 -0.237 1.007
C25 2.127 0.216 0.809
H26 -0.240 1.634 -0.341
C27 -1.226 -0.857 0.411
S28 0.788 2.458 -0.100

Bonds of each atom but hydrogen, with their lengths:
C3: H1 1.089, H5 1.085, C25 1.501, S28 1.818
N4: C17 1.396, H22 1.006, H23 1.006
N7: C21 1.461, C25 1.268
O9: C11 1.425, C25 1.346
C11: H2 1.087, O9 1.425, H10 1.088, H12 1.085
C13: C17 1.398, H24 1.083, C27 1.386
C15: C18 1.392, C21 1.508, C27 1.396
C17: N4 1.396, C13 1.398, C19 1.394
C18: C15 1.392, H16 1.083, C19 1.391
C19: H14 1.083, C17 1.394, C18 1.391
C21: N7 1.461, H8 1.094, C15 1.508, H20 1.090
C25: C3 1.501, N7 1.268, O9 1.346
C27: H6 1.082, C13 1.386, C15 1.396
S28: C3 1.818, H26 1.339

Double bond: N7=C25
Aromatic bonds: C13:C17, C13:C27, C15:C18, C15:C27, C17:C19, C18:C19

SMILES: CO/C(CS)=N/Cc1ccc(N)cc1

Atoms in the order of the SMILES: C11, O9, C25, C3, S28, N7, C21, C15, C18, C19, C17, N4, C13, C27